Tautomers (calculated, gas phase, 298.15 K, ±0.014 to 0.03 eV)

| tautomer A | tautomer B | ΔH (A to B) (eV) | ΔG (A to B) (eV) |
| --- | --- | --- | --- |
| CC(=O)OC(CCN)C1CCC1 | C=C(O)OC(CCN)C1CCC1 | 1.254 | 1.253 |
| O=C(CC(F)F)OO | OOC(O)=CC(F)F | 1.126 | 1.114 |
| Sc1ccccc1 (thiophenol) | S=C1C=CC=CC1 | 1.085 | 1.086 |
| CC(=O)C(=O)CB(O)O | CC(=O)C(O)=CB(O)O | 0.020 | 0.040 |
| CC(=O)C(=O)CB(O)O | C=C(O)C(O)=CB(O)O | 0.607 | 0.640 |
| CC(=O)C(=O)CB(O)O | C=C(O)C(=O)CB(O)O | 0.194 | 0.228 |
| CC(=O)CC(=O)C=CCNC(C)=O | CC(=O)C=C(O)C=CCN=C(C)O | 0.432 | 0.464 |
| CC(=O)CC(=O)C=CCNC(C)=O | CC(=O)NCC=CC(=O)C=C(C)O | -0.171 | -0.113 |
| CC(=O)CC(=O)C=CCNC(C)=O | CC(O)=CC(=O)C=CCN=C(C)O | 0.364 | 0.407 |
| CC(=O)CC(=O)C=CCNC(C)=O | C=C(O)C=C(O)C=CCNC(=C)O | 1.681 | 1.760 |
| CC(=O)c1ncc(Br)cn1 | C=C(O)c1ncc(Br)cn1 | 0.164 | 0.205 |
| CC1CC(C#N)CCC1=O | CC1CC(C#N)CC=C1O | 0.431 | 0.430 |
| CC1CC(C#N)CCC1=O | CC1=C(O)CCC(C#N)C1 | 0.383 | 0.356 |
| C=CC(CC(=O)O)CC(C=C)Cc1ccccc1 | C=CC(C=C(O)O)CC(C=C)Cc1ccccc1 | 1.091 | 1.140 |